Geometry, calculated (isolated molecules, Å, at the energy minimum)

21
C8H9NO3
H 2.50 -0.34 -3.52
H 3.25 -1.19 -0.83
C -1.80 1.88 0.27
H -0.16 1.52 -1.08
C -2.52 1.41 1.36
H 3.49 0.48 -2.51
O -2.89 -0.21 3.03
C 2.55 -1.08 -1.65
C 0.79 -0.85 -0.09
C -2.15 0.21 1.96
C -1.07 -0.52 1.48
C -0.36 -0.04 0.38
N 3.14 -0.43 -2.75
O 1.13 -1.90 0.42
H -2.54 -1.04 3.35
O 1.41 -0.32 -1.15
H 2.18 -2.07 -1.93
C -0.72 1.16 -0.23
H -0.77 -1.45 1.93
H -3.37 1.95 1.76
H -2.09 2.81 -0.19

Structure: NCOC(=O)c1cccc(O)c1

18
C5H7F3OS2
H 2.35 0.21 -1.72
C -0.69 -0.38 1.81
C 0.39 2.03 -1.77
S 1.13 -0.47 1.95
H -2.28 -2.98 0.17
H -1.91 -1.27 -0.44
C 1.80 0.42 -0.80
H -0.94 0.35 1.05
F 1.07 2.02 -2.92
F -0.88 2.28 -2.03
C -1.30 -1.71 1.53
F 0.89 3.03 -1.04
C -1.86 -2.01 0.35
H -1.24 -2.45 2.31
H -0.99 0.00 2.79
S 1.71 -1.11 0.12
H 2.29 1.18 -0.21
O 0.46 0.85 -1.13

Structure: C=CCSSCOC(F)(F)F

27
C8H15NO2S
H -3.29 1.88 0.15
C 1.84 -1.10 -1.56
C 2.03 1.06 -0.31
H -0.52 -1.28 -0.21
C 1.90 -1.12 0.92
H 1.67 1.64 -1.16
H -0.16 0.29 1.82
H -4.43 0.55 0.46
H -3.20 0.38 -0.83
H 1.80 1.61 0.60
H 2.97 -1.27 0.85
C 1.41 -0.34 -0.30
C -3.42 0.80 0.14
H 1.38 -2.09 -1.59
N -1.05 0.80 -2.49
O -2.48 -1.34 1.27
C -0.14 -0.26 -0.28
S -2.37 0.08 1.37
C -0.70 0.52 0.91
H 1.71 -0.59 1.85
C -0.65 0.31 -1.53
O -2.63 0.74 2.61
H 1.42 -2.10 0.98
H 2.92 -1.22 -1.57
H 1.55 -0.56 -2.47
H -0.67 1.60 0.76
H 3.11 0.99 -0.39

Structure: CC(C)(C)[C@H](C#N)CS(C)(=O)=O

29
C9H17NO2
C 1.25 -0.13 -0.60
O 1.82 -0.65 -1.56
H 2.47 1.26 0.43
H -2.04 -1.78 -0.76
H -1.18 -2.88 1.42
H 0.83 2.98 0.89
C -0.24 -3.10 0.92
H 0.28 2.94 -2.04
H 0.57 -3.05 1.65
H -0.31 -4.13 0.56
H -1.41 3.40 -1.78
C 0.03 -2.18 -0.26
C 0.01 1.14 1.66
C 0.47 2.02 0.52
H -0.13 4.18 -0.82
H 0.85 0.95 2.32
H 1.89 1.80 -1.13
H -0.90 -1.52 -2.09
H 0.91 -2.53 -0.78
C 1.59 1.29 -0.21
H -0.78 1.64 2.23
C -0.54 -0.17 1.12
H -1.49 0.02 0.62
N 0.38 -0.82 0.19
C -0.46 3.24 -1.29
O -0.66 2.24 -0.31
C -1.14 -2.15 -1.24
H -1.34 -3.16 -1.60
H -0.72 -0.85 1.95

Structure: CO[C@H]1CCN(C(C)C)C(=O)C1

17
C5H9ClN2
C -0.59 -0.11 1.84
H -0.49 -1.71 -1.09
Cl 2.25 1.37 -2.11
C 0.80 0.35 -0.05
C 0.66 0.83 -1.50
C -0.58 -1.62 -0.01
H -1.56 -1.99 0.28
H 1.64 -0.36 -0.01
N -1.05 2.80 -1.67
C -0.30 1.92 -1.60
H 1.05 1.21 0.56
H -0.56 0.94 2.13
H 0.19 -0.65 2.39
H 0.19 -2.26 0.45
N -0.45 -0.23 0.40
H -1.56 -0.51 2.14
H 0.34 0.02 -2.15

Structure: CN(C)C[C@H](Cl)C#N

24
C9H12O3
O -2.71 1.01 1.87
C 0.76 -2.25 2.02
C 1.99 0.66 -2.62
H 1.21 0.28 1.58
H 1.06 2.42 -3.64
C 1.57 0.07 -1.38
H 1.78 -1.96 2.29
H 2.80 0.36 -3.25
H -0.42 0.02 2.25
H 0.77 -3.28 1.66
H -3.84 -0.03 0.58
H -0.53 1.74 0.61
O 0.26 -1.45 0.97
H -1.72 -0.87 -0.42
C -1.78 0.20 -0.19
C -0.40 0.73 0.23
C 1.14 1.69 -2.85
C 0.51 0.80 -0.95
H 0.13 -2.18 2.91
H 1.98 -0.78 -0.88
C -2.85 0.41 0.83
C 0.20 -0.09 1.35
H -2.11 0.69 -1.11
O 0.23 1.80 -1.85

Structure: COC[C@H](CC=O)c1ccco1